# Computed proton affinities of COc1cc(N(C)C)cc(C(C)(C)C)n1 (isolated molecules, 298.15 K, from a machine-learned potential, ±0.6 kcal/mol)

ion formed	atom	proton affinity (kcal/mol)
COc1cc(N(C)C)cc(C(C)(C)C)[nH+]1	N	242.9
COc1cc([NH+](C)C)cc(C(C)(C)C)n1	N	221.9
C[OH+]c1cc(N(C)C)cc(C(C)(C)C)n1	O	198.4